Computed bonds broken and formed (gas phase, 298.15 K, bond dissociation enthalpies in kJ/mol, ±3 kJ/mol)

C=Cc1cccc(S(=O)(=O)NCC=O)c1 + hydrogen peroxide (OO) → C=C(O)c1cccc(S(=O)(=O)NCC=O)c1 + water (O)
Broken: C-H in C=Cc1cccc(S(=O)(=O)NCC=O)c1 433.3, O-O in hydrogen peroxide (OO) 209.5
Formed: C-O in C=C(O)c1cccc(S(=O)(=O)NCC=O)c1 433.1, H-O in water (O) 496.4
ΔH = 642.8 - 929.5 = -286.7 kJ/mol